## Conformers, calculated (isolated molecules, atoms numbered as in the SMILES, hydrogens last, ±0.4 kJ/mol)

### COCc1ccncn1

{"conformer": "1", "shape": "C1-O2-C3-C4 -180°; O2-C3-C4-C5 0°", "delta_e_kj_per_mol": 0.0}
{"conformer": "2", "shape": "C1-O2-C3-C4 79°; O2-C3-C4-C5 19°", "delta_e_kj_per_mol": 2.7}
{"conformer": "3", "shape": "C1-O2-C3-C4 -72°; O2-C3-C4-C5 100°", "delta_e_kj_per_mol": 14.0}
{"conformer": "4", "shape": "C1-O2-C3-C4 -67°; O2-C3-C4-C5 153°", "delta_e_kj_per_mol": 14.7}

17
COCc1ccncn1 conformer 1, 0.0 kJ/mol
C 0.12 -0.05 3.04
O -0.30 0.12 1.71
C 0.69 -0.29 0.80
C 0.20 -0.08 -0.60
C -1.05 0.43 -0.90
C -1.37 0.56 -2.24
N -0.52 0.22 -3.22
C 0.65 -0.26 -2.82
N 1.07 -0.43 -1.56
H 0.36 -1.10 3.25
H 1.01 0.55 3.25
H -0.69 0.27 3.69
H 0.94 -1.34 0.93
H 1.61 0.29 0.94
H -1.74 0.71 -0.12
H -2.32 0.96 -2.55
H 1.35 -0.55 -3.59

17
COCc1ccncn1 conformer 2, 2.7 kJ/mol
C -0.33 -0.85 2.36
O 0.28 -1.61 1.33
C -0.40 -1.48 0.11
C -0.09 -0.19 -0.62
C 1.04 0.56 -0.33
C 1.23 1.71 -1.09
N 0.39 2.08 -2.06
C -0.66 1.28 -2.24
N -0.95 0.16 -1.57
H -0.34 0.22 2.12
H 0.26 -1.01 3.26
H -1.35 -1.18 2.53
H -1.48 -1.55 0.24
H -0.08 -2.31 -0.52
H 1.73 0.26 0.44
H 2.09 2.35 -0.93
H -1.35 1.57 -3.02

17
COCc1ccncn1 conformer 3, 14.0 kJ/mol
C -0.81 -1.75 -1.51
O -1.03 -1.91 -0.13
C -1.33 -0.70 0.53
C -0.13 0.21 0.64
C 0.07 1.27 -0.24
C 1.23 2.01 -0.07
N 2.13 1.74 0.88
C 1.83 0.70 1.67
N 0.75 -0.08 1.60
H 0.07 -1.14 -1.72
H -1.68 -1.29 -1.99
H -0.66 -2.74 -1.93
H -1.65 -0.97 1.53
H -2.14 -0.18 0.01
H -0.64 1.50 -1.01
H 1.46 2.85 -0.72
H 2.54 0.48 2.45

17
COCc1ccncn1 conformer 4, 14.7 kJ/mol
C 0.74 2.15 1.11
O 1.72 1.16 0.85
C 1.45 0.44 -0.31
C 0.22 -0.44 -0.24
C -0.50 -0.75 -1.39
C -1.59 -1.60 -1.25
N -1.96 -2.09 -0.07
C -1.21 -1.72 0.97
N -0.14 -0.92 0.95
H -0.23 1.70 1.31
H 0.66 2.84 0.27
H 1.07 2.69 2.00
H 2.31 -0.20 -0.49
H 1.35 1.11 -1.18
H -0.22 -0.35 -2.36
H -2.19 -1.89 -2.11
H -1.50 -2.11 1.93

### CP(C)[C@@H]1[C@@H](Cl)CC[C@@]1(F)[Si](C)(C)C

{"conformer": "1", "shape": "C1-P2-C4-C5 41°; C8-C9-Si11-C12 -52°", "delta_e_kj_per_mol": 0.0}
{"conformer": "2", "shape": "C1-P2-C4-C5 -80°; C8-C9-Si11-C12 -33°", "delta_e_kj_per_mol": 7.4}
{"conformer": "3", "shape": "C1-P2-C4-C5 -167°; C8-C9-Si11-C12 -178°", "delta_e_kj_per_mol": 7.7}
{"conformer": "4", "shape": "C1-P2-C4-C5 -75°; C8-C9-Si11-C12 -65°", "delta_e_kj_per_mol": 9.9}
{"conformer": "5", "shape": "C1-P2-C4-C5 169°; C8-C9-Si11-C12 -56°", "delta_e_kj_per_mol": 13.4}

### CP(C)[C@@H]1[C@@H](Cl)CC[C@]1(F)[Si](C)(C)C

{"conformer": "1", "shape": "C1-P2-C4-C5 -55°; C8-C9-Si11-C12 -57°", "delta_e_kj_per_mol": 0.0}
{"conformer": "2", "shape": "C1-P2-C4-C5 -158°; C8-C9-Si11-C12 165°", "delta_e_kj_per_mol": 7.0}
{"conformer": "3", "shape": "C1-P2-C4-C5 166°; C8-C9-Si11-C12 -71°", "delta_e_kj_per_mol": 30.9}

### CP(C)[C@@H]1[C@H](Cl)CC[C@]1(F)[Si](C)(C)C

{"conformer": "1", "shape": "C1-P2-C4-C5 -48°; C8-C9-Si11-C12 52°", "delta_e_kj_per_mol": 0.0}
{"conformer": "2", "shape": "C1-P2-C4-C5 -62°; C8-C9-Si11-C12 -74°", "delta_e_kj_per_mol": 10.8}
{"conformer": "3", "shape": "C1-P2-C4-C5 16°; C8-C9-Si11-C12 -79°", "delta_e_kj_per_mol": 21.6}